Conformers, calculated (gas phase, atoms numbered as in the SMILES, hydrogens last, ±0.4 kJ/mol)

**N#CC/C=C(/O)CBr**

| conformer | shape | energy above the lowest (kJ/mol) |
| --- | --- | --- |
| 1 | C2-C3-C4-C5 118°; C4-C5-O6-H12 -4°; C4-C5-C7-Br8 92° | 0.00 |
| 2 | C2-C3-C4-C5 105°; C4-C5-O6-H12 -154°; C4-C5-C7-Br8 125° | 0.34 |
| 3 | C2-C3-C4-C5 121°; C4-C5-O6-H12 153°; C4-C5-C7-Br8 -127° | 1.71 |

14
N#CC/C=C(/O)CBr conformer 1, 0.00 kJ/mol
N -1.1525 0.4352 -3.3764
C -1.1952 0.4211 -2.2214
C -1.2411 0.3836 -0.7554
C -0.4156 -0.7377 -0.1950
C 0.6463 -0.5720 0.5994
O 1.3378 -1.6027 1.1594
C 1.2360 0.7315 0.9963
Br 0.4627 1.3631 2.6751
H -0.9191 1.3506 -0.3745
H -2.2845 0.2672 -0.4592
H -0.7371 -1.7432 -0.4393
H 0.9051 -2.4323 0.9409
H 1.0588 1.5135 0.2697
H 2.2984 0.6223 1.1805

14
N#CC/C=C(/O)CBr conformer 2, 0.34 kJ/mol
N -1.3376 -1.8204 -2.7649
C -1.2129 -1.5734 -1.6425
C -1.0389 -1.2512 -0.2208
C 0.3847 -0.9097 0.1109
C 0.8589 0.3158 0.3498
O 2.1939 0.4658 0.5803
C 0.0753 1.5770 0.2960
Br 0.2442 2.5523 1.9870
H -1.3554 -2.1197 0.3566
H -1.7254 -0.4445 0.0271
H 1.0958 -1.7243 0.1265
H 2.3279 1.2577 1.1122
H -0.9835 1.4240 0.1389
H 0.4730 2.2506 -0.4573

14
N#CC/C=C(/O)CBr conformer 3, 1.71 kJ/mol
N 2.7715 1.1059 -2.1234
C 1.8036 1.2168 -1.5016
C 0.5694 1.3482 -0.7189
C -0.3199 0.1522 -0.8886
C -0.7514 -0.6534 0.0853
O -1.6346 -1.6426 -0.2337
C -0.4323 -0.5264 1.5322
Br 0.2814 -2.2167 2.2179
H 0.8482 1.5164 0.3186
H 0.0617 2.2526 -1.0583
H -0.6605 -0.0655 -1.8919
H -1.5290 -2.3632 0.3973
H -1.3276 -0.3450 2.1194
H 0.3195 0.2208 1.7457

**CC#C[C@@H](O)C(=O)CCOC**

| conformer | shape | energy above the lowest (kJ/mol) |
| --- | --- | --- |
| 1 | C3-C4-O5-H16 116°; C3-C4-C6-O7 -120°; C4-C6-C8-C9 111°; C6-C8-C9-O10 -61°; C8-C9-O10-C11 176°; hydrogen bond O5-H···O7 1.99 Å | 0.00 |
| 2 | C3-C4-O5-H16 119°; C3-C4-C6-O7 -123°; C4-C6-C8-C9 40°; C6-C8-C9-O10 57°; C8-C9-O10-C11 -178°; hydrogen bond O5-H···O7 1.96 Å | 1.87 |
| 3 | C3-C4-O5-H16 119°; C3-C4-C6-O7 -123°; C4-C6-C8-C9 40°; C6-C8-C9-O10 57°; C8-C9-O10-C11 -179°; hydrogen bond O5-H···O7 1.96 Å | 1.90 |
| 4 | C3-C4-O5-H16 109°; C3-C4-C6-O7 -115°; C4-C6-C8-C9 -169°; C6-C8-C9-O10 -179°; C8-C9-O10-C11 -179°; hydrogen bond O5-H···O7 2.00 Å | 3.64 |
| 5 | C3-C4-O5-H16 53°; C3-C4-C6-O7 87°; C4-C6-C8-C9 60°; C6-C8-C9-O10 -78°; C8-C9-O10-C11 169°; hydrogen bond O5-H···O10 1.86 Å | 3.74 |

**C1NC[C@@H]2[C@@H]3CCS[C@@H]3[C@H]2N1**

| conformer | shape | energy above the lowest (kJ/mol) |
| --- | --- | --- |
| 1 | C5 on C4 equatorial; C9 on C10 equatorial | 0.00 |
| 2 | C5 on C4 equatorial; C9 on C10 equatorial | 2.46 |
| 3 | C5 on C4 equatorial; C9 on C10 equatorial | 3.35 |
| 4 | differs in other angles | 11.15 |
| 5 | differs in other angles | 12.75 |

**C1NC[C@@H]2[C@H]3CCS[C@@H]3[C@@H]2N1**

| conformer | shape | energy above the lowest (kJ/mol) |
| --- | --- | --- |
| 1 | C5 on C4 axial; C9 on C10 axial | 0.00 |
| 2 | C5 on C4 axial; C9 on C10 axial | 10.98 |
| 3 | differs in other angles | 19.52 |
| 4 | differs in other angles | 24.45 |

**N#CN1CCN(N)CC1**

| conformer | shape | energy above the lowest (kJ/mol) |
| --- | --- | --- |
| 1 | C5-N6-N7-H14 -83° | 0.00 |
| 2 | C5-N6-N7-H14 176° | 10.08 |
| 3 | C5-N6-N7-H14 151° | 12.13 |
| 4 | C5-N6-N7-H14 -31° | 14.83 |
| 5 | C5-N6-N7-H14 67° | 18.53 |

19
N#CN1CCN(N)CC1 conformer 1, 0.00 kJ/mol
N 0.8647 3.7297 -1.1738
C 0.5669 2.6498 -0.8642
N 0.1793 1.4124 -0.5244
C 0.8316 0.3217 -1.2582
C 0.0755 -0.9630 -0.9964
N 0.0346 -1.2307 0.4330
N -0.6117 -2.4845 0.6249
C -0.6495 -0.1495 1.1293
C 0.0888 1.1557 0.9155
H 1.8715 0.2131 -0.9343
H 0.8139 0.5647 -2.3178
H -0.9400 -0.8796 -1.4131
H 0.5779 -1.7981 -1.4777
H -1.6245 -2.3614 0.6092
H -0.3614 -2.8191 1.5457
H -1.6874 -0.0482 0.7733
H -0.6701 -0.3826 2.1936
H 1.0885 1.0898 1.3570
H -0.4487 1.9799 1.3786

19
N#CN1CCN(N)CC1 conformer 2, 10.08 kJ/mol
N -3.6760 -0.1297 1.6177
C -2.5943 -0.1492 1.1934
N -1.3374 -0.2073 0.7320
C -1.1992 -0.6246 -0.6669
C 0.2586 -0.9195 -0.9441
N 1.0557 0.2694 -0.6703
N 2.4464 -0.1046 -0.9049
C 0.9487 0.5900 0.7475
C -0.4867 0.9360 1.0778
H -1.8022 -1.5169 -0.8181
H -1.5543 0.1631 -1.3388
H 0.3749 -1.1803 -1.9968
H 0.6013 -1.7665 -0.3352
H 2.9745 0.7533 -0.7690
H 2.5055 -0.2739 -1.9054
H 1.2921 -0.2509 1.3640
H 1.5809 1.4538 0.9569
H -0.7937 1.8253 0.5183
H -0.5951 1.1325 2.1418

19
N#CN1CCN(N)CC1 conformer 3, 12.13 kJ/mol
N 3.0356 -2.2365 0.6121
C 2.1698 -1.4642 0.5437
N 1.1915 -0.5490 0.4938
C -0.1115 -0.9947 1.0126
C -1.0072 0.2223 1.1724
N -1.1569 0.9923 -0.0579
N -1.9460 0.2535 -0.9903
C 0.1573 1.3694 -0.5744
C 1.0956 0.1870 -0.7727
H -0.5682 -1.7204 0.3303
H 0.0534 -1.4814 1.9712
H -0.5740 0.8870 1.9213
H -1.9974 -0.0845 1.4982
H -2.4308 0.9262 -1.5680
H -1.3723 -0.3184 -1.6040
H 0.6069 2.0543 0.1456
H 0.0215 1.9013 -1.5154
H 0.7423 -0.4764 -1.5723
H 2.0904 0.5321 -1.0460

19
N#CN1CCN(N)CC1 conformer 4, 14.83 kJ/mol
N -2.1601 -0.2820 -2.7188
C -1.2160 0.0206 -2.1112
N -0.1109 0.3968 -1.4490
C -0.3515 1.3394 -0.3447
C -0.8481 0.6038 0.8963
N 0.0274 -0.4964 1.3027
N 1.2871 -0.0611 1.8147
C 0.2473 -1.4126 0.1853
C 0.7804 -0.7104 -1.0552
H 0.5933 1.8538 -0.1591
H -1.0716 2.0848 -0.6752
H -1.8300 0.1774 0.6805
H -0.9558 1.2917 1.7350
H 1.5909 0.8093 1.3871
H 1.1614 0.1163 2.8018
H -0.7133 -1.8763 -0.0505
H 0.9370 -2.1849 0.5169
H 1.7617 -0.2766 -0.8598
H 0.8708 -1.3935 -1.8968

**C=C[C@@H](N)C(=O)NCOC(F)(F)F**

| conformer | shape | energy above the lowest (kJ/mol) |
| --- | --- | --- |
| 1 | C1-C2-C3-N4 -8°; C2-C3-N4-H18 -48°; C2-C3-C5-O6 77°; C3-C5-N7-C8 169°; C5-N7-C8-O9 -87° | 0.00 |
| 2 | C1-C2-C3-N4 11°; C2-C3-N4-H18 -79°; C2-C3-C5-O6 41°; C3-C5-N7-C8 -171°; C5-N7-C8-O9 90° | 2.76 |
| 3 | C1-C2-C3-N4 12°; C2-C3-N4-H18 -78°; C2-C3-C5-O6 36°; C3-C5-N7-C8 178°; C5-N7-C8-O9 -94°; hydrogen bond N7-H···N4 2.13 Å | 2.84 |
| 4 | C1-C2-C3-N4 -7°; C2-C3-N4-H18 -165°; C2-C3-C5-O6 79°; C3-C5-N7-C8 -177°; C5-N7-C8-O9 92° | 3.07 |
| 5 | C1-C2-C3-N4 111°; C2-C3-N4-H18 47°; C2-C3-C5-O6 32°; C3-C5-N7-C8 -171°; C5-N7-C8-O9 90° | 8.23 |